**Bond dissociation enthalpies (calculated, gas phase, 298.15 K, ±2 kJ/mol)**

CSCC(=O)Cl

bond: radicals formed | bond dissociation enthalpy (kJ/mol)
- C-S: [CH3] + O=C(Cl)C[S] | 316.3
- C-S: C[S] + [CH2]C(=O)Cl | 281.7
- C-C: [CH2]SC + O=[C]Cl | 325.5
- C-Cl: CSC[C]=O + [Cl] | 348.8
- C-H: [CH2]SCC(=O)Cl + [H] | 397.8
- C-H: CS[CH]C(=O)Cl + [H] | 348.4

O=C1C(CCl)CCC1c1ccco1

- C-C: O=C1[CH]CCC1c1ccco1 + [CH2]Cl | 336.0
- C-Cl: [CH2]C1CCC(c2ccco2)C1=O + [Cl] | 354.8
- C-C: O=C1[CH]CCC1CCl + [c]1ccco1 | 429.1
- C-H: O=C1[C](CCl)CCC1c1ccco1 + [H] | 371.5
- C-H: O=C1C([CH]Cl)CCC1c1ccco1 + [H] | 410.0
- C-H: O=C1C(CCl)[CH]CC1c1ccco1 + [H] | 416.7
- C-H: O=C1C(CCl)C[CH]C1c1ccco1 + [H] | 417.1
- C-H: O=C1[C](c2ccco2)CCC1CCl + [H] | 313.6
- C-H: O=C1C(CCl)CCC1c1[c]cco1 + [H] | 502.7
- C-H: O=C1C(CCl)CCC1c1c[c]co1 + [H] | 501.8
- C-H: O=C1C(CCl)CCC1c1cc[c]o1 + [H] | 501.4

CN(C)c1ccc(NO)cc1CN

- C-N: [CH3] + C[N]c1ccc(NO)cc1CN | 269.5
- C-N: C[N]C + NCc1[c]ccc(NO)c1 | 390.2
- C-N: CN(C)c1cc[c]cc1CN + [NH]O | 352.4
- N-O: CN(C)c1ccc([NH])cc1CN + [OH] | 201.4
- C-C: CN(C)c1[c]cc(NO)cc1 + [CH2]N | 391.6
- C-N: [CH2]c1cc(NO)ccc1N(C)C + [NH2] | 304.6
- C-H: [CH2]N(C)c1ccc(NO)cc1CN + [H] | 382.9
- C-H: CN(C)c1[c]cc(NO)cc1CN + [H] | 468.1
- C-H: CN(C)c1c[c]c(NO)cc1CN + [H] | 472.0
- N-H: CN(C)c1ccc([N]O)cc1CN + [H] | 304.9
- O-H: CN(C)c1ccc(N[O])cc1CN + [H] | 295.3
- C-H: CN(C)c1ccc(NO)[c]c1CN + [H] | 471.1
- C-H: CN(C)c1ccc(NO)cc1[CH]N + [H] | 336.6
- N-H: CN(C)c1ccc(NO)cc1C[NH] + [H] | 419.9

C#CCOC(=O)C(O)C(N)=O

- C-C: [C]#C + [CH2]OC(=O)C(O)C(N)=O | 511.3
- C-O: C#C[CH2] + NC(=O)C(O)C([O])=O | 319.4
- C-O: C#CC[O] + NC(=O)C(O)[C]=O | 419.3
- C-C: C#CCO[C]=O + NC(=O)[CH]O | 327.9
- C-O: C#CCOC(=O)[CH]C(N)=O + [OH] | 366.9
- C-C: C#CCOC(=O)[CH]O + N[C]=O | 303.3
- C-N: C#CCOC(=O)C(O)[C]=O + [NH2] | 431.6
- C-H: [C]#CCOC(=O)C(O)C(N)=O + [H] | 559.9
- C-H: C#C[CH]OC(=O)C(O)C(N)=O + [H] | 369.6
- C-H: C#CCOC(=O)[C](O)C(N)=O + [H] | 325.6
- O-H: C#CCOC(=O)C([O])C(N)=O + [H] | 460.2
- N-H: C#CCOC(=O)C(O)C([NH])=O + [H] | 484.0

COCNC(=O)OCS(C)(=O)=O

- C-O: [CH3] + CS(=O)(=O)COC(=O)NC[O] | 355.6
- C-O: C[O] + [CH2]NC(=O)OCS(C)(=O)=O | 349.8
- C-N: [CH2]OC + CS(=O)(=O)COC([NH])=O | 412.4
- C-N: COC[NH] + CS(=O)(=O)CO[C]=O | 439.0
- C-O: COCN[C]=O + CS(=O)(=O)C[O] | 418.6
- C-O: COCNC([O])=O + [CH2]S(C)(=O)=O | 370.3
- C-S: [CH2]OC(=O)NCOC + C[S](=O)=O | 282.8
- C-S: COCNC(=O)OC[S](=O)=O + [CH3] | 298.0
- C-H: [CH2]OCNC(=O)OCS(C)(=O)=O + [H] | 404.3
- C-H: CO[CH]NC(=O)OCS(C)(=O)=O + [H] | 400.2
- N-H: COC[N]C(=O)OCS(C)(=O)=O + [H] | 468.4
- C-H: COCNC(=O)O[CH]S(C)(=O)=O + [H] | 413.2
- C-H: [CH2]S(=O)(=O)COC(=O)NCOC + [H] | 433.7

Cc1cccc(C(=O)NCCl)c1

- C-C: [CH3] + O=C(NCCl)c1c[c]ccc1 | 434.3
- C-C: Cc1c[c]ccc1 + O=[C]NCCl | 428.1
- C-N: Cc1cccc([C]=O)c1 + [NH]CCl | 399.0
- C-N: Cc1cccc(C([NH])=O)c1 + [CH2]Cl | 389.3
- C-Cl: [CH2]NC(=O)c1cccc(C)c1 + [Cl] | 325.0
- C-H: [CH2]c1cccc(C(=O)NCCl)c1 + [H] | 376.5
- C-H: Cc1[c]ccc(C(=O)NCCl)c1 + [H] | 471.9
- C-H: Cc1c[c]cc(C(=O)NCCl)c1 + [H] | 472.4
- C-H: Cc1cc[c]c(C(=O)NCCl)c1 + [H] | 464.0
- N-H: Cc1cccc(C(=O)[N]CCl)c1 + [H] | 454.0
- C-H: Cc1cccc(C(=O)N[CH]Cl)c1 + [H] | 394.7
- C-H: Cc1[c]c(C(=O)NCCl)ccc1 + [H] | 462.4

Cc1cccc(C=O)c1

- C-C: [CH3] + O=Cc1c[c]ccc1 | 433.1
- C-C: Cc1c[c]ccc1 + [CH]=O | 414.2
- C-H: [CH2]c1cccc(C=O)c1 + [H] | 375.7
- C-H: Cc1[c]ccc(C=O)c1 + [H] | 471.3
- C-H: Cc1c[c]cc(C=O)c1 + [H] | 471.5
- C-H: Cc1cc[c]c(C=O)c1 + [H] | 474.9
- C-H: Cc1cccc([C]=O)c1 + [H] | 379.9
- C-H: Cc1[c]c(C=O)ccc1 + [H] | 473.4